# Calculated heats of reaction (gas phase, 298.15 K, ±4 kJ/mol)

reaction                                                                                                type                                                 heat of reaction (kJ/mol)  Gibbs energy of reaction (kJ/mol)  log10 K
CCC1(C)CCC(F)CC1C(F)(F)F + chlorine (ClCl) ⇌ CC1(CCCl)CCC(F)CC1C(F)(F)F + hydrogen chloride (Cl)        chlorination of a saturated carbon                   -116                       -116                               20.2
CCC1(C)CCCC1 + chlorine (ClCl) ⇌ CC(Cl)C1(C)CCCC1 + hydrogen chloride (Cl)                              chlorination of a saturated carbon                   -135                       -131                               23.0
CCC1(C)CCCCC1(SCCO)S(C)(=O)=O + hydrogen peroxide (OO) ⇌ CCC1(C)CCCCC1(S(=O)CCO)S(C)(=O)=O + water (O)  oxidation of the sulfur atom with hydrogen peroxide  -207                       -198                               34.7